## Enthalpies of isomers of C5H7FO, calculated (isolated molecules, 298.15 K, ±0.7 kJ/mol)

isomer: relative enthalpy (kJ/mol)
- C=C[C@@H]1O[C@H]1CF: 0.0
- C=C[C@@H]1O[C@@H]1CF: 2.4